## Enthalpies of homolysis (calculated, isolated molecules, 298.15 K, ±2 kJ/mol)

### CC(Br)[N+](=O)[O-]

bond: radicals formed | enthalpy of homolysis (kJ/mol)
- C-N: C[CH]Br + O=[N+][O-] | 230.4
- C-Br: C[CH][N+](=O)[O-] + bromine atom, [Br] | 256.9
- C-C: methyl radical, [CH3] + O=[N+]([O-])[CH]Br | 369.6
- C-H: C[C](Br)[N+](=O)[O-] + hydrogen atom, [H] | 392.5
- C-H: [CH2]C(Br)[N+](=O)[O-] + hydrogen atom, [H] | 422.9

### 2-propynylfuran, CC#Cc1ccco1

- C-H: [CH2]C#Cc1ccco1 + hydrogen atom, [H] | 365.8
- C-C: methyl radical, [CH3] + [C]#Cc1ccco1 | 495.2
- C-H: CC#Cc1cc[c]o1 + hydrogen atom, [H] | 500.6
- C-H: CC#Cc1c[c]co1 + hydrogen atom, [H] | 501.7
- C-H: CC#Cc1[c]cco1 + hydrogen atom, [H] | 503.6
- C-C: [C]#CC + [c]1ccco1 | 614.5

### N#CCC(=O)CC(=O)C1CCC1

- C-C: [CH2]C#N + O=[C]CC(=O)C1CCC1 | 323.7
- C-C: [CH2]C(=O)CC#N + O=[C]C1CCC1 | 328.2
- C-C: N#CC[C]=O + [CH2]C(=O)C1CCC1 | 342.5
- C-C: N#CCC(=O)C[C]=O + [CH]1CCC1 | 367.7
- C-H: N#CCC(=O)CC(=O)[C]1CCC1 + hydrogen atom, [H] | 376.3
- C-H: N#C[CH]C(=O)CC(=O)C1CCC1 + hydrogen atom, [H] | 381.3
- C-H: N#CCC(=O)[CH]C(=O)C1CCC1 + hydrogen atom, [H] | 392.8
- C-H: N#CCC(=O)CC(=O)C1C[CH]C1 + hydrogen atom, [H] | 419.5
- C-H: N#CCC(=O)CC(=O)C1[CH]CC1 + hydrogen atom, [H] | 419.8
- C-C: [C]#N + [CH2]C(=O)CC(=O)C1CCC1 | 477.7

### OCc1cc(C2CC2)n[nH]1

- C-O: hydroxyl radical, [OH] + [CH2]c1cc(C2CC2)n[nH]1 | 339.0
- C-H: O[CH]c1cc(C2CC2)n[nH]1 + hydrogen atom, [H] | 353.0
- C-H: OCc1cc([C]2CC2)n[nH]1 + hydrogen atom, [H] | 422.8
- N-H: OCC1=CC(C2CC2)=N[N]1 + hydrogen atom, [H] | 426.4
- O-H: [O]Cc1cc(C2CC2)n[nH]1 + hydrogen atom, [H] | 441.1
- C-C: [CH2]O + [c]1cc(C2CC2)n[nH]1 | 446.9
- C-H: OCc1cc(C2[CH]C2)n[nH]1 + hydrogen atom, [H] | 454.2
- C-C: OCc1c[c]n[nH]1 + [CH]1CC1 | 495.5
- C-H: OCc1[c]c(C2CC2)n[nH]1 + hydrogen atom, [H] | 502.9

### CCCOC(=O)C(O)CO

- C-C: CCCOC(=O)[CH]O + [CH2]O | 315.6
- C-H: CCCOC(=O)[C](O)CO + hydrogen atom, [H] | 364.1
- C-C: CCCO[C]=O + O[CH]CO | 379.3
- C-C: ethyl radical, [CH2]C + [CH2]OC(=O)C(O)CO | 379.9
- C-C: methyl radical, [CH3] + [CH2]COC(=O)C(O)CO | 382.4
- C-O: CCCOC(=O)[CH]CO + hydroxyl radical, [OH] | 387.0
- C-O: [CH2]CC + [O]C(=O)C(O)CO | 393.8
- C-H: CCCOC(=O)C(O)[CH]O + hydrogen atom, [H] | 403.3
- C-O: [CH2]C(O)C(=O)OCCC + hydroxyl radical, [OH] | 408.4
- C-H: CC[CH]OC(=O)C(O)CO + hydrogen atom, [H] | 414.9
- C-H: C[CH]COC(=O)C(O)CO + hydrogen atom, [H] | 418.5
- C-H: [CH2]CCOC(=O)C(O)CO + hydrogen atom, [H] | 428.3
- C-O: CCC[O] + O=[C]C(O)CO | 432.0
- O-H: CCCOC(=O)C(O)C[O] + hydrogen atom, [H] | 453.9
- O-H: CCCOC(=O)C([O])CO + hydrogen atom, [H] | 465.7

### CSCNC(=O)C(S)CBr

- C-S: C[S] + [CH2]NC(=O)C(S)CBr | 283.4
- C-S: CSCNC(=O)[CH]CBr + sulfanyl radical, [SH] | 286.4
- C-Br: [CH2]C(S)C(=O)NCSC + bromine atom, [Br] | 296.2
- C-C: CSCNC(=O)[CH]S + [CH2]Br | 317.2
- C-S: methyl radical, [CH3] + O=C(NC[S])C(S)CBr | 318.9
- C-C: CSCN[C]=O + S[CH]CBr | 334.9
- C-H: CSCNC(=O)[C](S)CBr + hydrogen atom, [H] | 363.6
- S-H: CSCNC(=O)C([S])CBr + hydrogen atom, [H] | 373.0
- C-H: CS[CH]NC(=O)C(S)CBr + hydrogen atom, [H] | 384.1
- C-N: [CH2]SC + [NH]C(=O)C(S)CBr | 384.2
- C-H: [CH2]SCNC(=O)C(S)CBr + hydrogen atom, [H] | 398.1
- C-N: CSC[NH] + O=[C]C(S)CBr | 419.6
- C-H: CSCNC(=O)C(S)[CH]Br + hydrogen atom, [H] | 420.0
- N-H: CSC[N]C(=O)C(S)CBr + hydrogen atom, [H] | 450.4

### O=C(O)CC1=CCCC1c1ccco1

- C-H: O=C(O)CC1=CCC[C]1c1ccco1 + hydrogen atom, [H] | 321.7
- C-C: O=[C]O + [CH2]C1=CCCC1c1ccco1 | 331.8
- C-H: O=C(O)[CH]C1=CCCC1c1ccco1 + hydrogen atom, [H] | 345.9
- C-H: O=C(O)CC1=C[CH]CC1c1ccco1 + hydrogen atom, [H] | 356.2
- C-H: O=C(O)CC1=CC[CH]C1c1ccco1 + hydrogen atom, [H] | 410.9
- C-C: O=C(O)CC1=CCC[CH]1 + [c]1ccco1 | 417.1
- C-C: [CH2]C(=O)O + [C]1=CCCC1c1ccco1 | 431.9
- C-O: O=[C]CC1=CCCC1c1ccco1 + hydroxyl radical, [OH] | 456.2
- O-H: [O]C(=O)CC1=CCCC1c1ccco1 + hydrogen atom, [H] | 458.3
- C-H: O=C(O)CC1=[C]CCC1c1ccco1 + hydrogen atom, [H] | 476.0
- C-H: O=C(O)CC1=CCCC1c1cc[c]o1 + hydrogen atom, [H] | 500.1
- C-H: O=C(O)CC1=CCCC1c1c[c]co1 + hydrogen atom, [H] | 500.7
- C-H: O=C(O)CC1=CCCC1c1[c]cco1 + hydrogen atom, [H] | 502.9

### CCc1ccccc1O

- C-C: methyl radical, [CH3] + [CH2]c1ccccc1O | 325.0
- O-H: CCc1ccccc1[O] + hydrogen atom, [H] | 358.7
- C-H: C[CH]c1ccccc1O + hydrogen atom, [H] | 366.0
- C-H: [CH2]Cc1ccccc1O + hydrogen atom, [H] | 427.1
- C-C: ethyl radical, [CH2]C + Oc1[c]cccc1 | 430.8
- C-O: CCc1[c]cccc1 + hydroxyl radical, [OH] | 466.6
- C-H: CCc1[c]cccc1O + hydrogen atom, [H] | 470.7
- C-H: CCc1cc[c]cc1O + hydrogen atom, [H] | 472.2
- C-H: CCc1ccc[c]c1O + hydrogen atom, [H] | 472.7
- C-H: CCc1c[c]ccc1O + hydrogen atom, [H] | 474.6